Reaction enthalpies from bond strengths (calculated, gas phase, 298.15 K, bond dissociation enthalpies in kcal/mol, machine-learned potential, ±0.5 kcal/mol)

O=CCNCC=O + water, O → O=CCO + NCC=O: ΔH 4.2 kcal/mol
  broken: C-N in O=CCNCC=O 74.7, O-H in water, O 118.6
  formed: C-O in O=CCO 88.3, N-H in NCC=O 100.8